**Tautomeric equilibria (computed, isolated molecules, 298.15 K, machine-learned potential, ±0.7 kcal/mol)**

{"tautomer_a": "C=C(O)c1ccc2cc(N(C)C)oc2c1", "tautomer_b": "CC(=O)c1ccc2cc(N(C)C)oc2c1", "delta_h_a_to_b_kcal_per_mol": -13.5, "delta_g_a_to_b_kcal_per_mol": -13.9, "b_at_equilibrium": ">99"}